Calculated enthalpies of homolysis (isolated molecules, 298.15 K, some bonds left out, from a machine-learned potential, ±2 kJ/mol):

**NC(C(=O)OCCO)C1CC1**

bond: radicals formed, enthalpy of homolysis (kJ/mol)
C-H: NC(C(=O)OCCO)C1[CH]C1 + hydrogen atom ([H]), 456.7
C-H: NC([C]1CC1)C(=O)OCCO + hydrogen atom ([H]), 447.6
O-H: NC(C(=O)OCC[O])C1CC1 + hydrogen atom ([H]), 445.1
N-H: [NH]C(C(=O)OCCO)C1CC1 + hydrogen atom ([H]), 425.2
C-O: NC([C]=O)C1CC1 + [O]CCO, 416.7
C-H: NC(C(=O)O[CH]CO)C1CC1 + hydrogen atom ([H]), 415.7
C-O: [CH2]COC(=O)C(N)C1CC1 + hydroxyl radical ([OH]), 400.2
C-H: NC(C(=O)OC[CH]O)C1CC1 + hydrogen atom ([H]), 381.7
C-C: [CH2]OC(=O)C(N)C1CC1 + [CH2]O, 365.5
C-C: N[CH]C1CC1 + O=[C]OCCO, 358.0
C-C: N[CH]C(=O)OCCO + [CH]1CC1, 332.5
C-H: N[C](C(=O)OCCO)C1CC1 + hydrogen atom ([H]), 331.0
C-N: amino radical ([NH2]) + O=C([CH]C1CC1)OCCO, 319.0

**NC(C(=O)OCCO)c1ccccc1**

C-H: NC(C(=O)OCCO)c1[c]cccc1 + hydrogen atom ([H]), 473.9
C-H: NC(C(=O)OCCO)c1cc[c]cc1 + hydrogen atom ([H]), 473.4
C-H: NC(C(=O)OCCO)c1c[c]ccc1 + hydrogen atom ([H]), 472.1
O-H: NC(C(=O)OCC[O])c1ccccc1 + hydrogen atom ([H]), 448.4
N-H: [NH]C(C(=O)OCCO)c1ccccc1 + hydrogen atom ([H]), 423.7
C-O: NC([C]=O)c1ccccc1 + [O]CCO, 421.0
C-H: NC(C(=O)O[CH]CO)c1ccccc1 + hydrogen atom ([H]), 419.1
C-O: [CH2]COC(=O)C(N)c1ccccc1 + hydroxyl radical ([OH]), 402.7
C-H: NC(C(=O)OC[CH]O)c1ccccc1 + hydrogen atom ([H]), 385.7
C-O: NC(C([O])=O)c1ccccc1 + [CH2]CO, 381.8
C-C: [CH2]OC(=O)C(N)c1ccccc1 + [CH2]O, 368.7
C-C: N[CH]C(=O)OCCO + phenyl radical ([c]1ccccc1), 347.3
C-C: N[CH]c1ccccc1 + O=[C]OCCO, 311.6
C-H: N[C](C(=O)OCCO)c1ccccc1 + hydrogen atom ([H]), 310.8
C-N: amino radical ([NH2]) + O=C([CH]c1ccccc1)OCCO, 296.0

**NC(C(=O)OCCc1ccccc1)C(F)(F)F**

C-F: NC([C](F)F)C(=O)OCCc1ccccc1 + fluorine atom ([F]), 532.5
C-H: NC(C(=O)OCCc1[c]cccc1)C(F)(F)F + hydrogen atom ([H]), 472.9
C-H: NC(C(=O)OCCc1cc[c]cc1)C(F)(F)F + hydrogen atom ([H]), 472.7
C-H: NC(C(=O)OCCc1c[c]ccc1)C(F)(F)F + hydrogen atom ([H]), 471.6
N-H: [NH]C(C(=O)OCCc1ccccc1)C(F)(F)F + hydrogen atom ([H]), 437.2
C-C: [CH2]COC(=O)C(N)C(F)(F)F + phenyl radical ([c]1ccccc1), 435.8
C-O: NC([C]=O)C(F)(F)F + [O]CCc1ccccc1, 424.1
C-H: NC(C(=O)O[CH]Cc1ccccc1)C(F)(F)F + hydrogen atom ([H]), 416.2
C-O: NC(C([O])=O)C(F)(F)F + [CH2]Cc1ccccc1, 389.1
C-H: NC(C(=O)OC[CH]c1ccccc1)C(F)(F)F + hydrogen atom ([H]), 376.0
C-N: amino radical ([NH2]) + O=C([CH]C(F)(F)F)OCCc1ccccc1, 359.6
C-C: N[CH]C(F)(F)F + O=[C]OCCc1ccccc1, 345.3
C-H: N[C](C(=O)OCCc1ccccc1)C(F)(F)F + hydrogen atom ([H]), 344.2
C-C: [CH2]OC(=O)C(N)C(F)(F)F + benzyl radical ([CH2]c1ccccc1), 330.1
C-C: N[CH]C(=O)OCCc1ccccc1 + F[C](F)F, 324.8

**NC(C(=O)OCCl)C(F)(F)F**

C-F: NC([C](F)F)C(=O)OCCl + fluorine atom ([F]), 532.7
N-H: [NH]C(C(=O)OCCl)C(F)(F)F + hydrogen atom ([H]), 439.2
C-H: NC(C(=O)O[CH]Cl)C(F)(F)F + hydrogen atom ([H]), 414.0
C-O: NC([C]=O)C(F)(F)F + [O]CCl, 402.8
C-O: NC(C([O])=O)C(F)(F)F + [CH2]Cl, 366.0
C-N: amino radical ([NH2]) + O=C([CH]C(F)(F)F)OCCl, 358.2
C-H: N[C](C(=O)OCCl)C(F)(F)F + hydrogen atom ([H]), 347.4
C-C: N[CH]C(F)(F)F + O=[C]OCCl, 344.0
C-Cl: [CH2]OC(=O)C(N)C(F)(F)F + chlorine atom ([Cl]), 343.5
C-C: N[CH]C(=O)OCCl + F[C](F)F, 321.8

**NC(C(=O)OCCl)C1CC1**

C-H: NC(C(=O)OCCl)C1[CH]C1 + hydrogen atom ([H]), 454.5
C-H: NC([C]1CC1)C(=O)OCCl + hydrogen atom ([H]), 446.8
N-H: [NH]C(C(=O)OCCl)C1CC1 + hydrogen atom ([H]), 425.3
C-H: NC(C(=O)O[CH]Cl)C1CC1 + hydrogen atom ([H]), 411.8
C-O: NC([C]=O)C1CC1 + [O]CCl, 400.8
C-C: N[CH]C1CC1 + O=[C]OCCl, 359.7
C-Cl: [CH2]OC(=O)C(N)C1CC1 + chlorine atom ([Cl]), 343.7
C-C: N[CH]C(=O)OCCl + [CH]1CC1, 333.5
C-H: N[C](C(=O)OCCl)C1CC1 + hydrogen atom ([H]), 328.6
C-N: amino radical ([NH2]) + O=C([CH]C1CC1)OCCl, 324.4

**NC(C(=O)OCCl)c1ccccc1**

C-H: NC(C(=O)OCCl)c1[c]cccc1 + hydrogen atom ([H]), 473.5
C-H: NC(C(=O)OCCl)c1cc[c]cc1 + hydrogen atom ([H]), 472.6
C-H: NC(C(=O)OCCl)c1c[c]ccc1 + hydrogen atom ([H]), 471.8
N-H: [NH]C(C(=O)OCCl)c1ccccc1 + hydrogen atom ([H]), 423.7
C-H: NC(C(=O)O[CH]Cl)c1ccccc1 + hydrogen atom ([H]), 413.1
C-O: NC([C]=O)c1ccccc1 + [O]CCl, 403.3
C-O: NC(C([O])=O)c1ccccc1 + [CH2]Cl, 360.9
C-C: N[CH]C(=O)OCCl + phenyl radical ([c]1ccccc1), 346.6
C-Cl: [CH2]OC(=O)C(N)c1ccccc1 + chlorine atom ([Cl]), 345.1
C-C: N[CH]c1ccccc1 + O=[C]OCCl, 311.5
C-H: N[C](C(=O)OCCl)c1ccccc1 + hydrogen atom ([H]), 307.3
C-N: amino radical ([NH2]) + O=C([CH]c1ccccc1)OCCl, 291.0

**NC(C(=O)OCF)C(F)(F)F**

C-F: NC([C](F)F)C(=O)OCF + fluorine atom ([F]), 532.5
C-F: [CH2]OC(=O)C(N)C(F)(F)F + fluorine atom ([F]), 478.9
N-H: [NH]C(C(=O)OCF)C(F)(F)F + hydrogen atom ([H]), 435.6
C-H: NC(C(=O)O[CH]F)C(F)(F)F + hydrogen atom ([H]), 429.1
C-O: NC(C([O])=O)C(F)(F)F + [CH2]F, 397.5
C-O: NC([C]=O)C(F)(F)F + [O]CF, 394.2
C-N: amino radical ([NH2]) + O=C([CH]C(F)(F)F)OCF, 357.6
C-C: N[CH]C(F)(F)F + O=[C]OCF, 340.4
C-H: N[C](C(=O)OCF)C(F)(F)F + hydrogen atom ([H]), 337.8
C-C: N[CH]C(=O)OCF + F[C](F)F, 314.7

**NC(C(=O)OCF)C1CC1**

C-F: [CH2]OC(=O)C(N)C1CC1 + fluorine atom ([F]), 481.0
C-H: NC(C(=O)OCF)C1[CH]C1 + hydrogen atom ([H]), 456.0
C-H: NC([C]1CC1)C(=O)OCF + hydrogen atom ([H]), 452.4
N-H: [NH]C(C(=O)OCF)C1CC1 + hydrogen atom ([H]), 425.5
C-H: NC(C(=O)O[CH]F)C1CC1 + hydrogen atom ([H]), 425.3
C-O: NC([C]=O)C1CC1 + [O]CF, 394.3
C-C: N[CH]C1CC1 + O=[C]OCF, 358.0
C-C: N[CH]C(=O)OCF + [CH]1CC1, 328.4
C-H: N[C](C(=O)OCF)C1CC1 + hydrogen atom ([H]), 326.3
C-N: amino radical ([NH2]) + O=C([CH]C1CC1)OCF, 318.6